# Calculated geometry (gas phase, Å, at the energy minimum)

28
C10H14F2NP
C 0.7322 -0.3514 0.9174
H 3.3820 0.1465 1.2135
C -0.7645 1.3976 0.2542
C -3.1653 -0.0139 -2.4913
N -0.3476 -0.4206 -1.2413
H -0.2388 2.0643 -3.6417
H 2.0357 -1.9408 1.4151
H -1.2783 2.3302 0.4416
H 1.6791 -1.8729 3.8851
C 2.9001 -0.1858 2.1321
F 2.5996 0.9212 2.8661
C -1.0289 1.3163 -3.6894
H -3.8197 -0.1659 -1.6343
H -0.5861 0.3231 -3.7523
C 1.6645 -1.0294 1.8899
C 0.9782 -1.3951 3.2040
H 0.9493 -1.8706 -0.5868
P -2.1070 1.4603 -2.2109
H -1.6277 1.5101 -4.5790
C -0.9619 0.7376 -0.9577
F 3.8100 -0.8946 2.8526
H 0.2505 1.3487 2.1480
H 0.5757 -0.5093 3.6909
H 0.1564 -2.0810 3.0099
H -3.7880 0.1645 -3.3676
C 0.0868 0.8480 1.2039
C 0.4712 -0.9325 -0.3244
H -2.5574 -0.9045 -2.6477
SMILES: C[C@@H](c1ccc(P(C)C)nc1)C(F)F

30
C11H13N3O2S
C 0.1889 2.3225 -3.1134
N 0.0692 0.5757 -4.4842
C 0.8852 -1.3753 0.5207
O 2.3936 -0.7207 3.9960
C -0.5580 1.3258 -2.5379
C 1.0439 -0.8050 1.7808
H -0.6495 2.0791 1.3216
C 0.1583 -0.6959 -0.4467
N -0.6055 0.2778 -3.4112
H 1.3486 -2.3272 0.3028
C 0.7360 -2.7008 3.7758
N 0.5517 1.8109 -4.3093
H 1.2581 -3.2636 4.5466
C 0.4950 0.4352 2.0816
H -1.3392 2.3165 -0.8599
C -1.2313 1.2848 -1.2009
H 0.6570 0.8694 3.0579
C -0.2269 1.1070 1.1019
H 1.1009 2.2300 -5.0383
H 0.0371 -1.1233 -1.4332
H -3.2400 1.2141 -2.0150
H -2.5486 -0.3685 -1.6589
H -0.0340 -2.0729 4.2148
S 1.9557 -1.6711 3.0156
O 2.8961 -2.5300 2.3579
C -2.6251 0.6586 -1.3083
H 0.3221 -3.3702 3.0271
H -3.1132 0.6619 -0.3351
C -0.4036 0.5518 -0.1644
H 0.4773 3.3034 -2.7847
SMILES: C[C@@H](c1ccc(S(C)(=O)=O)cc1)c1c[nH]nn1